# Bond strengths, calculated (gas phase, 298.15 K, some bonds left out, ±2 kJ/mol)

## CC(=O)OC1CCN(N(C)C)CC1

bond: radicals formed; bond dissociation enthalpy (kJ/mol)
C-H: CC(=O)OC1[CH]CN(N(C)C)CC1 + hydrogen atom, [H]; 424.3
C-O: acetyl radical, C[C]=O + CN(C)N1CCC([O])CC1; 422.3
C-H: CC(=O)O[C]1CCN(N(C)C)CC1 + hydrogen atom, [H]; 417.0
C-H: [CH2]C(=O)OC1CCN(N(C)C)CC1 + hydrogen atom, [H]; 412.0
C-C: methyl radical, [CH3] + CN(C)N1CCC(O[C]=O)CC1; 392.4
C-H: [CH2]N(C)N1CCC(OC(C)=O)CC1 + hydrogen atom, [H]; 387.8
C-O: CC([O])=O + CN(C)N1CC[CH]CC1; 380.2
C-N: C[N]N1CCC(OC(C)=O)CC1 + methyl radical, [CH3]; 267.3
N-N: CC(=O)OC1CC[N]CC1 + C[N]C; 242.3

## CC(=O)OC1CCN(O)CC1

C-H: CC(=O)OC1[CH]CN(O)CC1 + hydrogen atom, [H]; 424.9
C-O: acetyl radical, C[C]=O + [O]C1CCN(O)CC1; 422.1
C-H: CC(=O)O[C]1CCN(O)CC1 + hydrogen atom, [H]; 417.2
C-H: [CH2]C(=O)OC1CCN(O)CC1 + hydrogen atom, [H]; 412.0
C-H: CC(=O)OC1C[CH]N(O)CC1 + hydrogen atom, [H]; 398.6
C-C: methyl radical, [CH3] + O=[C]OC1CCN(O)CC1; 392.9
C-O: CC([O])=O + ON1CC[CH]CC1; 379.1
O-H: CC(=O)OC1CCN([O])CC1 + hydrogen atom, [H]; 314.1
N-O: CC(=O)OC1CC[N]CC1 + hydroxyl radical, [OH]; 265.6

## CC(=O)OC1CCNCC1

C-H: CC(=O)OC1[CH]CNCC1 + hydrogen atom, [H]; 425.0
C-O: acetyl radical, C[C]=O + [O]C1CCNCC1; 422.0
C-H: CC(=O)O[C]1CCNCC1 + hydrogen atom, [H]; 416.3
C-H: [CH2]C(=O)OC1CCNCC1 + hydrogen atom, [H]; 412.2
N-H: CC(=O)OC1CC[N]CC1 + hydrogen atom, [H]; 400.1
C-C: methyl radical, [CH3] + O=[C]OC1CCNCC1; 392.1
C-H: CC(=O)OC1C[CH]NCC1 + hydrogen atom, [H]; 384.6
C-O: CC([O])=O + [CH]1CCNCC1; 380.3

## CC(=O)ON1CCC(C(C)(C)C)CC1

C-H: [CH2]C(=O)ON1CCC(C(C)(C)C)CC1 + hydrogen atom, [H]; 440.0
C-H: [CH2]C(C)(C)C1CCN(OC(C)=O)CC1 + hydrogen atom, [H]; 428.4
C-H: CC(=O)ON1C[CH]C(C(C)(C)C)CC1 + hydrogen atom, [H]; 417.6
C-H: CC(=O)ON1CC[C](C(C)(C)C)CC1 + hydrogen atom, [H]; 408.4
C-H: CC(=O)ON1[CH]CC(C(C)(C)C)CC1 + hydrogen atom, [H]; 398.7
C-C: methyl radical, [CH3] + CC(C)(C)C1CCN(O[C]=O)CC1; 389.4
C-C: C[C](C)C1CCN(OC(C)=O)CC1 + methyl radical, [CH3]; 362.6
C-C: CC(=O)ON1CC[CH]CC1 + tert-butyl radical, C[C](C)C; 351.5
C-O: acetyl radical, C[C]=O + CC(C)(C)C1CCN([O])CC1; 278.6
N-O: CC([O])=O + CC(C)(C)C1CC[N]CC1; 231.6